**Conformers of COCCCCB(O)O, computed (isolated molecules, atoms numbered as in the SMILES, hydrogens last, machine-learned potential, ±0.1 kcal/mol)**

conformer: shape | relative energy (kcal/mol)
1: C1-O2-C3-C4 -173°; O2-C3-C4-C5 -58°; C3-C4-C5-C6 -62°; C4-C5-C6-B7 86°; C5-C6-B7-O8 175°; hydrogen bond O9-H···O2 1.86 Å | 0.00
2: C1-O2-C3-C4 -175°; O2-C3-C4-C5 -57°; C3-C4-C5-C6 -63°; C4-C5-C6-B7 84°; C5-C6-B7-O8 178°; hydrogen bond O9-H···O2 1.88 Å | 2.14
3: C1-O2-C3-C4 180°; O2-C3-C4-C5 -62°; C3-C4-C5-C6 -180°; C4-C5-C6-B7 -180°; C5-C6-B7-O8 6° | 3.17